Conformers of CC(=O)OCOC(=O)Cc1ccc(N)cc1, computed (gas phase, atoms numbered as in the SMILES, hydrogens last, ±0.4 kJ/mol)

conformer: shape | ΔE (kJ/mol)
1: C1-C2-O4-C5 170°; C2-O4-C5-O6 -74°; O4-C5-O6-C7 -74°; C5-O6-C7-O8 -18°; O6-C7-C9-C10 -76° | 0.0
2: C1-C2-O4-C5 179°; C2-O4-C5-O6 -82°; O4-C5-O6-C7 -87°; C5-O6-C7-O8 1°; O6-C7-C9-C10 75° | 7.9
3: C1-C2-O4-C5 179°; C2-O4-C5-O6 -80°; O4-C5-O6-C7 -82°; C5-O6-C7-O8 -2°; O6-C7-C9-C10 -172° | 10.9
4: C1-C2-O4-C5 -176°; C2-O4-C5-O6 174°; O4-C5-O6-C7 -78°; C5-O6-C7-O8 -6°; O6-C7-C9-C10 -80° | 11.7